## Conformers (computed, gas phase, atoms numbered as in the SMILES, hydrogens last, from a machine-learned potential, ±0.4 kJ/mol)

### CS(=O)(=O)c1ccc(OC(=O)c2cnnc(C(F)(F)F)n2)c(Br)c1

conformer: shape | relative energy (kJ/mol)
1: C1-S2-C5-C6 91°; C7-C8-O9-C10 -104°; C8-O9-C10-O11 5°; O9-C10-C12-C13 179°; N15-C16-C17-F18 120° | 0.0
2: C1-S2-C5-C6 -88°; C7-C8-O9-C10 -105°; C8-O9-C10-O11 4°; O9-C10-C12-C13 177°; N15-C16-C17-F18 1° | 0.7
3: C1-S2-C5-C6 -89°; C7-C8-O9-C10 105°; C8-O9-C10-O11 -5°; O9-C10-C12-C13 -175°; N15-C16-C17-F18 169° | 0.9
4: C1-S2-C5-C6 -92°; C7-C8-O9-C10 104°; C8-O9-C10-O11 -6°; O9-C10-C12-C13 -179°; N15-C16-C17-F18 -46° | 1.0

### ONCc1ccccn1

1: H10-O1-N2-C3 -128°; O1-N2-C3-C4 -60°; N2-C3-C4-C5 126° | 0.0
2: H10-O1-N2-C3 -125°; O1-N2-C3-C4 -164°; N2-C3-C4-C5 -125° | 2.6
3: H10-O1-N2-C3 -64°; O1-N2-C3-C4 63°; N2-C3-C4-C5 177°; hydrogen bond O1-H···N9 2.04 Å | 3.0
4: H10-O1-N2-C3 122°; O1-N2-C3-C4 -78°; N2-C3-C4-C5 -24° | 3.9
5: H10-O1-N2-C3 -125°; O1-N2-C3-C4 -174°; N2-C3-C4-C5 -32° | 7.7

### C#C[C@@H]1CC[C@@H]2CCSC[C@@H]21

1: C5 on C6 axial; C3 on C11 equatorial | 0.0
2: differs in other angles | 8.5
3: differs in other angles | 10.8
4: C5 on C6 equatorial; C3 on C11 axial | 18.3
5: differs in other angles | 27.8

### C#C[C@@H]1CC[C@H]2CCSC[C@@H]21

1: C5 on C6 equatorial; C3 on C11 equatorial | 0.0
2: differs in other angles | 23.4